Molecules in contact (computed, gas phase, best geometry found, against the relaxed molecules far apart, ±0.4 kJ/mol):

pair: energy gained on contact (kJ/mol); closest contact
pyridinium (c1cc[nH+]cc1) with methyl formate (COC=O): 79.7; H···O 1.67 Å
water (O) with methane (C): 4.1; H···H 2.34 Å
O=C(Br)CCCl with hydrogen cyanide (C#N): 15.3; H···N 2.62 Å
C=C=CB(O)O with trimethylamine (CN(C)C): 39.7; H···N 1.80 Å
CONC(N)=O with aniline (Nc1ccccc1): 27.9; H···N 2.23 Å
C=C(C)N(C)C with benzene (c1ccccc1): 16.4; H···H 2.65 Å
C[C@@](N)(O)Br with dimethyl ether (COC): 42.7; H···O 1.78 Å
CSCC=C=O with acetaldehyde (CC=O): 21.5; H···O 2.40 Å
C[S@@](=O)[C@@H](O)Cl with fluoroform (FC(F)F): 15.1; O···H 2.19 Å
C/C(O)=C/Br with hydrogen chloride (Cl): 19.7; O···H 1.95 Å
NC/C=C/S with formaldehyde (C=O): 17.7; H···O 2.35 Å
toluene (Cc1ccccc1) with nitromethane (C[N+](=O)[O-]): 25.0; H···O 2.59 Å

20
c1cc[nH+]cc1 and COC=O, energy gained on contact 79.7 kJ/mol
C 0.658 -2.484 -2.663
C 1.289 -2.636 -1.432
C 0.981 -1.759 -0.413
N 0.088 -0.781 -0.621
C -0.534 -0.608 -1.796
C -0.264 -1.459 -2.848
H 0.885 -3.160 -3.474
H 2.008 -3.421 -1.261
H 1.423 -1.803 0.569
H -0.131 -0.128 0.157
H -1.230 0.214 -1.852
H -0.765 -1.316 -3.792
C -0.229 3.395 2.557
O -1.011 2.288 3.062
C -1.004 1.200 2.348
O -0.395 1.054 1.301
H 0.812 3.099 2.476
H -0.610 3.696 1.586
H -0.355 4.184 3.286
H -1.617 0.425 2.808

8
O and C, energy gained on contact 4.1 kJ/mol
O 1.619 -1.528 -0.464
H 1.228 -2.380 -0.268
H 0.946 -0.893 -0.215
C -0.756 0.957 0.189
H -0.520 0.808 -0.861
H -1.434 1.800 0.284
H -1.237 0.068 0.590
H 0.153 1.168 0.746

13
O=C(Br)CCCl and C#N, energy gained on contact 15.3 kJ/mol
O 0.021 2.291 -1.672
C -0.489 1.913 -0.678
Br -2.233 2.651 -0.121
C 0.047 0.903 0.300
C -0.865 -0.291 0.493
Cl -1.130 -1.141 -1.056
H 0.167 1.404 1.262
H 1.022 0.586 -0.063
H -1.842 0.003 0.860
H -0.402 -1.000 1.171
C 1.901 -2.456 -0.189
N 2.049 -1.849 0.780
H 1.755 -3.012 -1.087